Bond lengths and angles, calculated (isolated molecules, atoms numbered as in the SMILES, hydrogens last):

CN(c1nccc(C(=O)B(O)O)n1)c1nccc(CCO)c1Cl:

bond: length (Å)
- C1-N2: 1.459
- N2-C3: 1.365
- C3:N4: 1.342
- N4:C5: 1.329
- C5:C6: 1.388
- C6:C7: 1.386
- C7-C8: 1.505
- C8=O9: 1.223
- C8-B10: 1.624
- B10-O11: 1.345
- B10-O12: 1.350
- C7:N13: 1.335
- N2-C14: 1.412
- C14:N15: 1.328
- N15:C16: 1.334
- C16:C17: 1.386
- C17:C18: 1.393
- C18-C19: 1.503
- C19-C20: 1.517
- C20-O21: 1.421
- C18:C22: 1.396
- C22-Cl23: 1.726
- N13:C3: 1.343
- C22:C14: 1.398
- C1-H24: 1.089
- C1-H25: 1.085
- C1-H26: 1.085
- C5-H27: 1.083
- C6-H28: 1.078
- O11-H29: 0.973
- O12-H30: 0.963
- C16-H31: 1.082
- C17-H32: 1.079
- C19-H33: 1.093
- C19-H34: 1.094
- C20-H35: 1.089
- C20-H36: 1.092
- O21-H37: 0.959

angle: value (degrees)
- C1-N2-C3: 119.0
- C1-N2-C14: 117.7
- C3-N2-C14: 119.9
- N2-C3-N4: 116.7
- N2-C3-N13: 117.9
- N4-C3-N13: 125.4
- C3-N4-C5: 116.3
- N4-C5-C6: 123.3
- C5-C6-C7: 115.7
- C6-C7-C8: 121.3
- C6-C7-N13: 122.6
- C8-C7-N13: 116.1
- C7-C8-O9: 119.1
- C7-C8-B10: 122.5

CN(C)[C@@H]1[C@@H]2CCN[C@H]3CNC[C@]32N[C@@H]1S(N)(=O)=O:

bond: length (Å)
- C1-N2: 1.456
- N2-C3: 1.460
- N2-C4: 1.449
- C4-C5: 1.536
- C5-C6: 1.524
- C6-C7: 1.535
- C7-N8: 1.471
- N8-C9: 1.455
- C9-C10: 1.538
- C10-N11: 1.468
- N11-C12: 1.459
- C12-C13: 1.530
- C13-N14: 1.468
- N14-C15: 1.446
- C15-S16: 1.821
- S16-N17: 1.655
- S16=O18: 1.432
- S16=O19: 1.428
- C15-C4: 1.548
- C13-C5: 1.527
- C13-C9: 1.552
- C1-H20: 1.085
- C1-H21: 1.102
- C1-H22: 1.088
- C3-H23: 1.102
- C3-H24: 1.088
- C3-H25: 1.084
- C4-H26: 1.109
- C5-H27: 1.093
- C6-H28: 1.089
- C6-H29: 1.086
- C7-H30: 1.091
- C7-H31: 1.091
- N8-H32: 1.012
- C9-H33: 1.090
- C10-H34: 1.087
- C10-H35: 1.097
- N11-H36: 1.010
- C12-H37: 1.090
- C12-H38: 1.102
- N14-H39: 1.010
- C15-H40: 1.092
- N17-H41: 1.011
- N17-H42: 1.010

angle: value (degrees)
- C1-N2-C3: 107.6
- C1-N2-C4: 110.5
- C3-N2-C4: 110.2
- N2-C4-C5: 116.8
- N2-C4-C15: 116.5
- C5-C4-C15: 104.1
- C4-C5-C6: 117.8
- C4-C5-C13: 101.5
- C6-C5-C13: 108.0
- C5-C6-C7: 109.5
- C6-C7-N8: 113.8
- C7-N8-C9: 112.8
- N8-C9-C10: 110.7
- N8-C9-C13: 112.7

CN(C)[C@@H]1[C@H](S(N)(=O)=O)N[C@]23CNC[C@@H]2NCC[C@@H]13:

bond: length (Å)
- C1-N2: 1.454
- N2-C3: 1.460
- N2-C4: 1.461
- C4-C5: 1.598
- C5-S6: 1.794
- S6-N7: 1.640
- S6=O8: 1.429
- S6=O9: 1.429
- C5-N10: 1.478
- N10-C11: 1.474
- C11-C12: 1.530
- C12-N13: 1.494
- N13-C14: 1.495
- C14-C15: 1.512
- C15-N16: 1.446
- N16-C17: 1.491
- C17-C18: 1.561
- C18-C19: 1.521
- C19-C4: 1.523
- C15-C11: 1.518
- C19-C11: 1.524
- C1-H20: 1.088
- C1-H21: 1.089
- C1-H22: 1.100
- C3-H23: 1.100
- C3-H24: 1.085
- C3-H25: 1.088
- C4-H26: 1.101
- C5-H27: 1.091
- N7-H28: 1.013
- N7-H29: 1.011
- N10-H30: 1.017
- C12-H31: 1.092
- C12-H32: 1.088
- N13-H33: 1.009
- C14-H34: 1.089
- C14-H35: 1.091
- C15-H36: 1.102
- N16-H37: 1.011
- C17-H38: 1.095
- C17-H39: 1.090
- C18-H40: 1.087
- C18-H41: 1.091
- C19-H42: 1.095

angle: value (degrees)
- C1-N2-C3: 109.2
- C1-N2-C4: 112.7
- C3-N2-C4: 109.5
- N2-C4-C5: 113.4
- N2-C4-C19: 119.0
- C5-C4-C19: 98.0
- C4-C5-S6: 115.4
- C4-C5-N10: 108.7
- S6-C5-N10: 109.7
- C5-S6-N7: 102.6
- C5-S6-O8: 108.4
- C5-S6-O9: 107.3
- N7-S6-O8: 105.2
- N7-S6-O9: 112.3

C#C/C(=C/c1ccccc1S(C)(=O)=O)[C@@]1(S(C)(=O)=O)CC[C@H](C)S1:

bond: length (Å)
- C1#C2: 1.208
- C2-C3: 1.435
- C3=C4: 1.347
- C4-C5: 1.482
- C5:C6: 1.396
- C6:C7: 1.391
- C7:C8: 1.388
- C8:C9: 1.390
- C9:C10: 1.391
- C10-S11: 1.775
- S11-C12: 1.766
- S11=O13: 1.435
- S11=O14: 1.433
- C3-C15: 1.519
- C15-S16: 1.842
- S16-C17: 1.765
- S16=O18: 1.439
- S16=O19: 1.435
- C15-C20: 1.544
- C20-C21: 1.521
- C21-C22: 1.518
- C22-C23: 1.517
- C22-S24: 1.827
- C10:C5: 1.405
- S24-C15: 1.827
- C1-H25: 1.062
- C4-H26: 1.085
- C6-H27: 1.080
- C7-H28: 1.081
- C8-H29: 1.080
- C9-H30: 1.080
- C12-H31: 1.088
- C12-H32: 1.085
- C12-H33: 1.086
- C17-H34: 1.085
- C17-H35: 1.088
- C17-H36: 1.085
- C20-H37: 1.090
- C20-H38: 1.088
- C21-H39: 1.092
- C21-H40: 1.088
- C22-H41: 1.091
- C23-H42: 1.091
- C23-H43: 1.089
- C23-H44: 1.089

angle: value (degrees)
- C1-C2-C3: 179.5
- C2-C3-C4: 116.5
- C2-C3-C15: 116.3
- C4-C3-C15: 127.3
- C3-C4-C5: 130.1
- C4-C5-C6: 118.6
- C4-C5-C10: 123.3
- C6-C5-C10: 117.9
- C5-C6-C7: 120.9
- C6-C7-C8: 120.5
- C7-C8-C9: 119.6
- C8-C9-C10: 119.9
- C9-C10-S11: 116.3
- C9-C10-C5: 121.2

Brc1cc(C2CC2)n[nH]1:

bond: length (Å)
- Br1-C2: 1.859
- C2:C3: 1.373
- C3:C4: 1.413
- C4-C5: 1.473
- C5-C6: 1.508
- C6-C7: 1.496
- C4:N8: 1.332
- N8:N9: 1.348
- N9:C2: 1.346
- C7-C5: 1.508
- C3-H10: 1.074
- C5-H11: 1.080
- C6-H12: 1.079
- C6-H13: 1.079
- C7-H14: 1.079
- C7-H15: 1.079
- N9-H16: 1.003

angle: value (degrees)
- Br1-C2-C3: 131.2
- Br1-C2-N9: 121.3
- C3-C2-N9: 107.5
- C2-C3-C4: 104.0
- C3-C4-C5: 127.3
- C3-C4-N8: 111.5
- C5-C4-N8: 121.2
- C4-C5-C6: 119.2
- C4-C5-C7: 119.2
- C6-C5-C7: 59.5
- C5-C6-C7: 60.3
- C6-C7-C5: 60.2
- C4-N8-N9: 104.8
- N8-N9-C2: 112.2

COC(O)(CCC(=O)O)OC:

bond: length (Å)
- C1-O2: 1.424
- O2-C3: 1.390
- C3-O4: 1.391
- C3-C5: 1.536
- C5-C6: 1.522
- C6-C7: 1.498
- C7=O8: 1.210
- C7-O9: 1.341
- C3-O10: 1.398
- O10-C11: 1.417
- C1-H12: 1.088
- C1-H13: 1.088
- C1-H14: 1.086
- O4-H15: 0.969
- C5-H16: 1.089
- C5-H17: 1.089
- C6-H18: 1.090
- C6-H19: 1.089
- O9-H20: 0.966
- C11-H21: 1.092
- C11-H22: 1.087
- C11-H23: 1.086

angle: value (degrees)
- C1-O2-C3: 114.4
- O2-C3-O4: 112.3
- O2-C3-C5: 106.2
- O2-C3-O10: 106.7
- O4-C3-C5: 113.1
- O4-C3-O10: 107.3
- C5-C3-O10: 111.2
- C3-C5-C6: 115.7
- C5-C6-C7: 115.4
- C6-C7-O8: 126.6
- C6-C7-O9: 111.9
- O8-C7-O9: 121.5
- C3-O10-C11: 115.4